A relaxed molecule: calculated positions (Å); atoms in the order of the SMILES, hydrogens last

## CC(=O)Cc1nccc(C(C)C)n1

Bonds of each atom but hydrogen, with their lengths:
C1: C2 1.505, H14 1.092, H15 1.085, H16 1.089
C2: C1 1.505, O3 1.209, C4 1.526
O3: C2 1.209
C4: C2 1.526, C5 1.499, H17 1.086, H18 1.090
C5: C4 1.499, N6 1.337, N13 1.336
N6: C5 1.337, C7 1.334
C7: N6 1.334, C8 1.385, H19 1.082
C8: C7 1.385, C9 1.391, H20 1.081
C9: C8 1.391, C10 1.505, N13 1.337
C10: C9 1.505, C11 1.527, C12 1.527, H21 1.092
C11: C10 1.527, H22 1.090, H23 1.090, H24 1.090
C12: C10 1.527, H25 1.089, H26 1.089, H27 1.089
N13: C5 1.336, C9 1.337

Angles: C1–C2–O3 122°, C1–C2–C4 117°, O3–C2–C4 120°, C2–C4–C5 113°, C4–C5–N6 117°, C4–C5–N13 116°, N6–C5–N13 126°, C5–N6–C7 116°, N6–C7–C8 123°, C7–C8–C9 117°, C8–C9–C10 122°, C8–C9–N13 121°, C10–C9–N13 117°, C9–C10–C11 110°, C9–C10–C12 110°, C11–C10–C12 111°, C5–N13–C9 117°

atom x y z
C1 -2.218 -2.386 0.533
C2 -0.925 -2.773 1.200
O3 -0.478 -3.895 1.144
C4 -0.199 -1.690 1.992
C5 -0.350 -0.320 1.403
N6 -1.253 0.494 1.959
C7 -1.383 1.693 1.388
C8 -0.637 2.080 0.287
C9 0.277 1.161 -0.219
C10 1.153 1.464 -1.405
C11 0.877 0.477 -2.537
C12 2.623 1.425 -0.995
N13 0.415 -0.044 0.343
H14 -1.994 -1.761 -0.334
H15 -2.744 -3.278 0.208
H16 -2.834 -1.792 1.206
H17 0.848 -1.973 2.047
H18 -0.629 -1.689 2.994
H19 -2.109 2.361 1.833
H20 -0.756 3.057 -0.159
H21 0.905 2.472 -1.745
H22 1.100 -0.537 -2.206
H23 -0.166 0.513 -2.852
H24 1.504 0.708 -3.398
H25 2.880 0.430 -0.635
H26 3.258 1.660 -1.848
H27 2.833 2.142 -0.203